Computed bond dissociation enthalpies of CCCOC(=O)NCC#N (isolated molecules, 298.15 K, ±0.5 kcal/mol)

| bond | radicals formed | bond dissociation enthalpy (kcal/mol) |
| --- | --- | --- |
| C-H | CCCOC(=O)N[CH]C#N + hydrogen atom ([H]) | 84.6 |
| C-N | CCCOC([NH])=O + [CH2]C#N | 85.3 |
| C-C | ethyl radical ([CH2]C) + [CH2]OC(=O)NCC#N | 89.8 |
| C-C | methyl radical ([CH3]) + [CH2]COC(=O)NCC#N | 90.9 |
| C-O | [CH2]CC + N#CCNC([O])=O | 92.1 |
| C-H | CC[CH]OC(=O)NCC#N + hydrogen atom ([H]) | 98.6 |
| C-H | C[CH]COC(=O)NCC#N + hydrogen atom ([H]) | 99.4 |
| C-O | CCC[O] + N#CCN[C]=O | 100.9 |
| C-N | CCCO[C]=O + N#CC[NH] | 101.2 |
| C-H | [CH2]CCOC(=O)NCC#N + hydrogen atom ([H]) | 101.8 |
| N-H | CCCOC(=O)[N]CC#N + hydrogen atom ([H]) | 109.0 |
| C-C | [CH2]NC(=O)OCCC + [C]#N | 110.5 |